Computed conformers (gas phase, atoms numbered as in the SMILES, hydrogens last, ±0.4 kJ/mol)

OC/C=C\[C@H]1C[C@@H]1S:

conformer	shape	ΔE (kJ/mol)
1	H9-O1-C2-C3 54°; O1-C2-C3-C4 -121°; C3-C4-C5-C6 149°; C6-C7-S8-H18 -144°	0.00
2	H9-O1-C2-C3 -60°; O1-C2-C3-C4 127°; C3-C4-C5-C6 -151°; C6-C7-S8-H18 74°	7.97
3	H9-O1-C2-C3 55°; O1-C2-C3-C4 -126°; C3-C4-C5-C6 57°; C6-C7-S8-H18 75°	8.12
4	H9-O1-C2-C3 58°; O1-C2-C3-C4 -126°; C3-C4-C5-C6 -147°; C6-C7-S8-H18 77°	8.76
5	H9-O1-C2-C3 -168°; O1-C2-C3-C4 -108°; C3-C4-C5-C6 46°; C6-C7-S8-H18 -145°	9.54

18
OC/C=C\[C@H]1C[C@@H]1S conformer 1, 0.00 kJ/mol
O 3.005 1.253 -1.199
C 1.850 0.457 -1.449
C 0.592 1.215 -1.174
C -0.361 0.881 -0.296
C -0.401 -0.314 0.565
C -1.073 -0.213 1.912
C -1.745 -0.965 0.805
S -1.862 -2.729 0.988
H 2.934 1.589 -0.304
H 1.909 0.196 -2.505
H 1.892 -0.472 -0.877
H 0.478 2.136 -1.732
H -1.213 1.547 -0.195
H 0.429 -1.001 0.509
H -0.647 -0.788 2.720
H -1.494 0.741 2.191
H -2.599 -0.489 0.345
H -1.692 -3.044 -0.301

18
OC/C=C\[C@H]1C[C@@H]1S conformer 2, 7.97 kJ/mol
O 1.551 2.738 -0.023
C 0.366 2.128 0.476
C -0.533 1.687 -0.636
C -1.030 0.455 -0.778
C -0.802 -0.665 0.176
C -0.817 -2.082 -0.317
C 0.484 -1.458 0.098
S 1.245 -1.893 1.645
H 2.006 2.089 -0.563
H 0.607 1.291 1.135
H -0.121 2.897 1.074
H -0.763 2.441 -1.380
H -1.661 0.245 -1.635
H -1.179 -0.524 1.181
H -1.233 -2.840 0.328
H -0.965 -2.233 -1.378
H 1.164 -1.170 -0.691
H 1.682 -3.107 1.288

18
OC/C=C\[C@H]1C[C@@H]1S conformer 3, 8.12 kJ/mol
O 0.763 -1.614 2.654
C 0.854 -0.309 2.091
C -0.497 0.256 1.791
C -0.905 0.735 0.611
C -0.091 0.808 -0.632
C 0.539 -0.416 -1.237
C -0.653 0.217 -1.898
S -0.461 1.176 -3.382
H 0.252 -2.157 2.050
H 1.348 0.295 2.851
H 1.484 -0.307 1.201
H -1.192 0.261 2.623
H -1.910 1.135 0.542
H 0.463 1.728 -0.778
H 1.496 -0.303 -1.725
H 0.373 -1.362 -0.743
H -1.597 -0.299 -1.795
H -0.265 0.154 -4.224

18
OC/C=C\[C@H]1C[C@@H]1S conformer 4, 8.76 kJ/mol
O -1.279 -2.408 1.961
C -1.328 -1.271 1.106
C -0.837 -1.596 -0.269
C 0.136 -0.941 -0.910
C 0.885 0.222 -0.356
C 1.362 1.313 -1.270
C 0.235 1.584 -0.315
S 0.507 2.543 1.157
H -0.371 -2.714 1.987
H -2.378 -0.984 1.074
H -0.768 -0.436 1.532
H -1.313 -2.442 -0.751
H 0.418 -1.271 -1.904
H 1.536 0.009 0.483
H 2.314 1.773 -1.055
H 1.105 1.230 -2.317
H -0.762 1.640 -0.728
H 0.537 3.748 0.576

OC/C=C/[C@H]1C[C@@H]1c1cccs1:

conformer	shape	ΔE (kJ/mol)
1	H13-O1-C2-C3 56°; O1-C2-C3-C4 -118°; C3-C4-C5-C6 -93°; C6-C7-C8-C9 -108°	0.00
2	H13-O1-C2-C3 62°; O1-C2-C3-C4 5°; C3-C4-C5-C6 16°; C6-C7-C8-C9 1°	0.83
3	H13-O1-C2-C3 54°; O1-C2-C3-C4 -120°; C3-C4-C5-C6 -30°; C6-C7-C8-C9 -127°	1.58
4	H13-O1-C2-C3 -54°; O1-C2-C3-C4 118°; C3-C4-C5-C6 -30°; C6-C7-C8-C9 -124°	1.70
5	H13-O1-C2-C3 -179°; O1-C2-C3-C4 -1°; C3-C4-C5-C6 16°; C6-C7-C8-C9 2°	2.74

OC/C=C\[C@H]1C[C@H]1c1cccs1:

conformer	shape	ΔE (kJ/mol)
1	H13-O1-C2-C3 -60°; O1-C2-C3-C4 122°; C3-C4-C5-C6 -165°; C6-C7-C8-C9 -15°	0.00
2	H13-O1-C2-C3 -50°; O1-C2-C3-C4 118°; C3-C4-C5-C6 148°; C6-C7-C8-C9 -28°	0.82
3	H13-O1-C2-C3 53°; O1-C2-C3-C4 -122°; C3-C4-C5-C6 146°; C6-C7-C8-C9 -28°	1.38
4	H13-O1-C2-C3 55°; O1-C2-C3-C4 -128°; C3-C4-C5-C6 70°; C6-C7-C8-C9 -22°	8.22

OC/C=C\[C@H]1C[C@@H]1c1cccs1:

conformer	shape	ΔE (kJ/mol)
1	H13-O1-C2-C3 -56°; O1-C2-C3-C4 120°; C3-C4-C5-C6 147°; C6-C7-C8-C9 27°	0.00
2	H13-O1-C2-C3 46°; O1-C2-C3-C4 60°; C3-C4-C5-C6 156°; C6-C7-C8-C9 -100°	1.36
3	H13-O1-C2-C3 -54°; O1-C2-C3-C4 -66°; C3-C4-C5-C6 -144°; C6-C7-C8-C9 -107°	8.72
4	H13-O1-C2-C3 57°; O1-C2-C3-C4 -127°; C3-C4-C5-C6 77°; C6-C7-C8-C9 21°	9.64